A distorted molecule: calculated positions (Å) and forces (eV/Å, ±0.009); atoms in the order of the SMILES, hydrogens last

# O=C(C[C@H]1CO1)OCc1ccc([N+](=O)[O-])cc1

Energy above the relaxed shape: 2.313 eV

28
positions, forces
O -0.188 -1.927 -0.479 0.309 -1.021 -0.581
C -0.342 -1.568 0.654 1.218 -0.029 -1.262
C 0.457 -2.097 1.840 0.147 1.482 -1.839
C 0.789 -3.469 1.663 1.019 -6.194 -0.260
C 0.896 -4.513 2.810 -2.718 6.376 0.633
O -0.301 -4.477 2.012 1.760 0.883 -0.152
O -1.124 -0.543 0.898 0.661 -0.254 4.578
C -1.829 0.040 -0.081 -3.519 2.160 -0.673
C -1.084 1.130 -0.725 1.848 0.826 -1.275
C -1.014 2.439 -0.171 -3.490 -4.147 2.707
C -0.259 3.345 -0.718 2.424 6.803 -0.462
C 0.509 3.156 -1.886 -2.987 -0.232 3.170
N 1.229 4.249 -2.434 1.167 1.649 0.147
O 1.197 5.396 -1.920 -0.505 -1.904 -0.430
O 1.934 3.968 -3.383 0.352 0.056 -0.761
C 0.393 1.900 -2.407 4.503 0.898 -4.121
C -0.259 0.858 -1.873 -2.804 1.461 3.256
H -0.141 -2.007 2.666 -1.149 0.609 2.416
H 1.395 -1.538 1.903 -0.310 0.345 0.157
H 1.393 -3.802 0.756 -1.224 0.712 1.073
H 0.811 -3.963 3.827 -0.084 -1.388 -1.468
H 1.526 -5.297 2.784 1.793 -2.645 -0.463
H -2.141 -0.667 -0.778 -0.295 -1.298 -1.442
H -2.831 0.438 0.340 1.723 -0.453 -0.187
H -1.638 2.638 0.774 1.086 -0.170 -1.615
H -0.271 4.415 -0.231 0.252 -2.174 -1.119
H 1.107 1.784 -3.289 -1.334 -0.338 0.913
H -0.279 -0.076 -2.295 0.157 -2.016 -0.941